Computed bonds broken and formed (gas phase, 298.15 K, bond dissociation enthalpies in kJ/mol, ±3 kJ/mol):

NC(=O)CC=CC(=O)CCc1ccccc1 + ammonia (N) → aniline (Nc1ccccc1) + CCC(=O)C=CCC(N)=O; broken C-C in NC(=O)CC=CC(=O)CCc1ccccc1 431.3, N-H in ammonia (N) 448.6; formed C-N in aniline (Nc1ccccc1) 434.9, C-H in CCC(=O)C=CCC(N)=O 425.6; ΔH 879.9 - 860.5 = 19.4 kJ/mol